**Conformers of O=C(COC(=O)n1nnc(Br)n1)[C@H]1CCC[C@H]2NCS[C@H]2C1, computed (gas phase, atoms numbered as in the SMILES, hydrogens last, ±0.4 kJ/mol)**

conformer: shape, energy above the lowest (kJ/mol)
- 1: O1-C2-C3-O4 -167°; C2-C3-O4-C5 -176°; C3-O4-C5-O6 -2°; O4-C5-N7-N8 176°; O1-C2-C13-C14 -107°, 0.0
- 2: O1-C2-C3-O4 161°; C2-C3-O4-C5 162°; C3-O4-C5-O6 4°; O4-C5-N7-N8 8°; O1-C2-C13-C14 -5°, 0.9
- 3: O1-C2-C3-O4 -7°; C2-C3-O4-C5 -69°; C3-O4-C5-O6 -8°; O4-C5-N7-N8 179°; O1-C2-C13-C14 -31°, 3.7
- 4: O1-C2-C3-O4 -7°; C2-C3-O4-C5 -69°; C3-O4-C5-O6 -7°; O4-C5-N7-N8 0°; O1-C2-C13-C14 -167°, 4.5
- 5: O1-C2-C3-O4 -9°; C2-C3-O4-C5 77°; C3-O4-C5-O6 12°; O4-C5-N7-N8 5°; O1-C2-C13-C14 -150°, 7.4